**Enthalpies of homolysis, computed (isolated molecules, 298.15 K, machine-learned potential, ±0.6 kcal/mol)**

**Nc1nn(C#Cc2cncnc2CCO)nc1C=NO**

bond	radicals formed	enthalpy of homolysis (kcal/mol)
N-O	[N]=Cc1nn(C#Cc2cncnc2CCO)nc1N + [OH] (hydroxyl radical)	64.2
C-C	[CH2]c1ncncc1C#Cn1nc(N)c(C=NO)n1 + [CH2]O	78.2
O-H	Nc1nn(C#Cc2cncnc2CCO)nc1C=N[O] + [H] (hydrogen atom)	86.7
C-H	Nc1nn(C#Cc2cncnc2[CH]CO)nc1C=NO + [H] (hydrogen atom)	89.6
C-H	Nc1nn(C#Cc2cncnc2C[CH]O)nc1C=NO + [H] (hydrogen atom)	94.6
N-H	[NH]c1nn(C#Cc2cncnc2CCO)nc1C=NO + [H] (hydrogen atom)	96.2
C-O	[CH2]Cc1ncncc1C#Cn1nc(N)c(C=NO)n1 + [OH] (hydroxyl radical)	96.9
C-N	NC1=N[N]N=C1C=NO + [C]#Cc1cncnc1CCO	103.4
C-C	Nc1nn(C#Cc2[c]ncnc2)nc1C=NO + [CH2]CO	104.2
C-H	Nc1nn(C#Cc2cncnc2CCO)nc1[C]=NO + [H] (hydrogen atom)	107.4
O-H	Nc1nn(C#Cc2cncnc2CC[O])nc1C=NO + [H] (hydrogen atom)	107.8
C-H	Nc1nn(C#Cc2[c]ncnc2CCO)nc1C=NO + [H] (hydrogen atom)	108.0
C-H	Nc1nn(C#Cc2cn[c]nc2CCO)nc1C=NO + [H] (hydrogen atom)	109.4
C-N	[NH2] (amino radical) + OCCc1ncncc1C#Cn1n[c]c(C=NO)n1	116.3
C-C	Nc1[c]nn(C#Cc2cncnc2CCO)n1 + [CH]=NO	122.6
C-C	[C]#Cn1nc(N)c(C=NO)n1 + OCCc1[c]cncn1	132.1

**N=C(N)CCO**

bond	radicals formed	enthalpy of homolysis (kcal/mol)
C-C	[CH2]C(=N)N + [CH2]O	83.2
C-C	N=[C]N + [CH2]CO	93.2
C-H	N=C(N)C[CH]O + [H] (hydrogen atom)	94.2
C-H	N=C(N)[CH]CO + [H] (hydrogen atom)	94.7
C-N	N=[C]CCO + [NH2] (amino radical)	97.3
C-O	[CH2]CC(=N)N + [OH] (hydroxyl radical)	97.5
N-H	[N]=C(N)CCO + [H] (hydrogen atom)	97.5
N-H	[NH]C(=N)CCO + [H] (hydrogen atom)	101.5
O-H	N=C(N)CC[O] + [H] (hydrogen atom)	107.4

**OB(O)N1C=CC=CC1**

bond	radicals formed	enthalpy of homolysis (kcal/mol)
C-H	OB(O)N1[CH]C=CC=C1 + [H] (hydrogen atom)	69.1
O-H	[O]B(O)N1C=CC=CC1 + [H] (hydrogen atom)	97.4
B-N	O[B]O + C1=CC[N]C=C1	100.0
C-H	OB(O)N1[C]=CC=CC1 + [H] (hydrogen atom)	106.9
C-H	OB(O)N1C=C[C]=CC1 + [H] (hydrogen atom)	111.4
C-H	OB(O)N1C=CC=[C]C1 + [H] (hydrogen atom)	111.6
C-H	OB(O)N1C=[C]C=CC1 + [H] (hydrogen atom)	115.2
B-O	[OH] (hydroxyl radical) + O[B]N1C=CC=CC1	145.2

**CC(C)(C)c1cc(C(F)(F)F)ccc1S(N)(=O)=O**

bond	radicals formed	enthalpy of homolysis (kcal/mol)
C-C	[CH3] (methyl radical) + C[C](C)c1cc(C(F)(F)F)ccc1S(N)(=O)=O	72.9
C-S	CC(C)(C)c1[c]ccc(C(F)(F)F)c1 + N[S](=O)=O	73.1
N-S	CC(C)(C)c1cc(C(F)(F)F)ccc1[S](=O)=O + [NH2] (amino radical)	73.9
C-C	C[C](C)C (tert-butyl radical) + NS(=O)(=O)c1[c]cc(C(F)(F)F)cc1	91.9
C-H	[CH2]C(C)(C)c1cc(C(F)(F)F)ccc1S(N)(=O)=O + [H] (hydrogen atom)	98.8
N-H	CC(C)(C)c1cc(C(F)(F)F)ccc1S([NH])(=O)=O + [H] (hydrogen atom)	105.9
C-C	CC(C)(C)c1c[c]ccc1S(N)(=O)=O + F[C](F)F	109.6
C-H	CC(C)(C)c1[c]c(C(F)(F)F)ccc1S(N)(=O)=O + [H] (hydrogen atom)	110.3
C-H	CC(C)(C)c1cc(C(F)(F)F)c[c]c1S(N)(=O)=O + [H] (hydrogen atom)	111.9
C-H	CC(C)(C)c1cc(C(F)(F)F)[c]cc1S(N)(=O)=O + [H] (hydrogen atom)	114.9
C-F	CC(C)(C)c1cc([C](F)F)ccc1S(N)(=O)=O + [F] (fluorine atom)	118.1

**CC(Cc1ccccc1)CN(C)C**

bond	radicals formed	enthalpy of homolysis (kcal/mol)
C-C	C[CH]CN(C)C + [CH2]c1ccccc1 (benzyl radical)	76.9
C-N	C[N]CC(C)Cc1ccccc1 + [CH3] (methyl radical)	77.7
C-N	[CH2]C(C)Cc1ccccc1 + C[N]C	80.2
C-C	C[CH]Cc1ccccc1 + [CH2]N(C)C	81.1
C-C	[CH3] (methyl radical) + CN(C)C[CH]Cc1ccccc1	88.4
C-H	CC([CH]c1ccccc1)CN(C)C + [H] (hydrogen atom)	89.6
C-H	[CH2]N(C)CC(C)Cc1ccccc1 + [H] (hydrogen atom)	92.8
C-H	CC([CH]N(C)C)Cc1ccccc1 + [H] (hydrogen atom)	92.8
C-H	C[C](Cc1ccccc1)CN(C)C + [H] (hydrogen atom)	96.1
C-H	[CH2]C(Cc1ccccc1)CN(C)C + [H] (hydrogen atom)	101.9
C-C	[CH2]C(C)CN(C)C + [c]1ccccc1 (phenyl radical)	103.8
C-H	CC(Cc1[c]cccc1)CN(C)C + [H] (hydrogen atom)	112.2
C-H	CC(Cc1c[c]ccc1)CN(C)C + [H] (hydrogen atom)	112.2
C-H	CC(Cc1cc[c]cc1)CN(C)C + [H] (hydrogen atom)	112.7

**O=C(Nc1ncn[nH]1)NC1SCCOC2NCCC21**

bond	radicals formed	enthalpy of homolysis (kcal/mol)
C-N	O=[C]NC1SCCOC2NCCC21 + [NH]c1ncn[nH]1	86.1
C-N	[NH]C(=O)Nc1ncn[nH]1 + [CH]1SCCOC2NCCC12	88.2
C-H	O=C(Nc1ncn[nH]1)NC1SCCO[C]2NCCC21 + [H] (hydrogen atom)	91.7
C-H	O=C(Nc1ncn[nH]1)NC1SCCOC2N[CH]CC21 + [H] (hydrogen atom)	92.7
C-H	O=C(N[C]1SCCOC2NCCC12)Nc1ncn[nH]1 + [H] (hydrogen atom)	93.1
C-H	O=C(Nc1ncn[nH]1)NC1S[CH]COC2NCCC21 + [H] (hydrogen atom)	94.0
N-H	O=C([N]c1ncn[nH]1)NC1SCCOC2NCCC21 + [H] (hydrogen atom)	94.4
C-H	O=C(Nc1ncn[nH]1)NC1SC[CH]OC2NCCC21 + [H] (hydrogen atom)	97.2
N-H	O=C(Nc1ncn[nH]1)NC1SCCOC2[N]CCC21 + [H] (hydrogen atom)	98.0
C-H	O=C(Nc1ncn[nH]1)NC1SCCOC2NCC[C]21 + [H] (hydrogen atom)	98.8
C-H	O=C(Nc1ncn[nH]1)NC1SCCOC2NC[CH]C21 + [H] (hydrogen atom)	99.1
C-N	O=[C]Nc1ncn[nH]1 + [NH]C1SCCOC2NCCC21	101.0
N-H	O=C(NC1=NC=N[N]1)NC1SCCOC2NCCC21 + [H] (hydrogen atom)	102.6
N-H	O=C([N]C1SCCOC2NCCC21)Nc1ncn[nH]1 + [H] (hydrogen atom)	106.8
C-H	O=C(Nc1n[c]n[nH]1)NC1SCCOC2NCCC21 + [H] (hydrogen atom)	119.2
C-N	[NH]C(=O)NC1SCCOC2NCCC21 + [c]1ncn[nH]1	120.9

**O=C1C=CC=CC1c1ccc(Cl)cc1**

bond	radicals formed	enthalpy of homolysis (kcal/mol)
C-H	O=C1C=CC=C[C]1c1ccc(Cl)cc1 + [H] (hydrogen atom)	64.5
C-C	O=C1[CH]C=CC=C1 + Clc1cc[c]cc1	71.2
C-Cl	O=C1C=CC=CC1c1cc[c]cc1 + [Cl] (chlorine atom)	97.2
C-H	O=C1C=[C]C=CC1c1ccc(Cl)cc1 + [H] (hydrogen atom)	110.3
C-H	O=C1C=CC=[C]C1c1ccc(Cl)cc1 + [H] (hydrogen atom)	110.4
C-H	O=C1C=C[C]=CC1c1ccc(Cl)cc1 + [H] (hydrogen atom)	112.4
C-H	O=C1C=CC=CC1c1[c]cc(Cl)cc1 + [H] (hydrogen atom)	112.8
C-H	O=C1[C]=CC=CC1c1ccc(Cl)cc1 + [H] (hydrogen atom)	113.7
C-H	O=C1C=CC=CC1c1c[c]c(Cl)cc1 + [H] (hydrogen atom)	114.5

**O=[N+]([O-])c1ncncn1**

bond	radicals formed	enthalpy of homolysis (kcal/mol)
C-N	O=[N+][O-] + [c]1ncncn1	60.6
C-H	O=[N+]([O-])c1n[c]ncn1 + [H] (hydrogen atom)	109.5